Calculated conformers (isolated molecules, atoms numbered as in the SMILES, hydrogens last, from a machine-learned potential, ±0.1 kcal/mol)

C=C(C)C[C@H](O)[C@@H](O)N(C)C:

conformer: shape | energy above the lowest (kcal/mol)
- 1: C1-C2-C4-C5 -85°; C2-C4-C5-O6 61°; C4-C5-O6-H20 -46°; C4-C5-C7-O8 -179°; C5-C7-O8-H22 -40°; hydrogen bond O8-H···O6 2.18 Å | 0.00
- 2: C1-C2-C4-C5 -15°; C2-C4-C5-O6 -64°; C4-C5-O6-H20 53°; C4-C5-C7-O8 176°; C5-C7-O8-H22 -43°; hydrogen bond O8-H···O6 2.14 Å | 0.29
- 3: C1-C2-C4-C5 -114°; C2-C4-C5-O6 -77°; C4-C5-O6-H20 -165°; C4-C5-C7-O8 56°; C5-C7-O8-H22 44°; hydrogen bond O6-H···N9 2.20 Å | 0.72
- 4: C1-C2-C4-C5 -110°; C2-C4-C5-O6 -75°; C4-C5-O6-H20 -171°; C4-C5-C7-O8 177°; C5-C7-O8-H22 -158°; hydrogen bond O6-H···O8 2.16 Å | 1.23
- 5: C1-C2-C4-C5 43°; C2-C4-C5-O6 -177°; C4-C5-O6-H20 -167°; C4-C5-C7-O8 56°; C5-C7-O8-H22 44°; hydrogen bond O6-H···N9 2.23 Å; hydrogen bond O8-H···O6 2.29 Å | 1.43

O/N=C/[C@H]1CCC[C@H](/N=C/C2CCCC2)[C@H]1B(O)O:

- 1: H20-O1-N2-C3 179°; N2-C3-C4-C5 7°; C7-C8-N9-C10 -3°; N9-C10-C11-C12 119°; C8-C16-B17-O18 164°; C3 on C4 axial; N9 on C8 equatorial; B17 on C16 equatorial; hydrogen bond O19-H···N9 1.82 Å | 0.00
- 2: H20-O1-N2-C3 180°; N2-C3-C4-C5 9°; C7-C8-N9-C10 1°; N9-C10-C11-C12 124°; C8-C16-B17-O18 162°; C3 on C4 axial; N9 on C8 equatorial; B17 on C16 equatorial; hydrogen bond O19-H···N9 1.82 Å | 0.03
- 3: H20-O1-N2-C3 -179°; N2-C3-C4-C5 -23°; C7-C8-N9-C10 114°; N9-C10-C11-C12 115°; C8-C16-B17-O18 134°; C3 on C4 equatorial; N9 on C8 axial; B17 on C16 axial; hydrogen bond O18-H···N2 2.03 Å | 1.22
- 4: H20-O1-N2-C3 -178°; N2-C3-C4-C5 -2°; C7-C8-N9-C10 113°; N9-C10-C11-C12 -126°; C8-C16-B17-O18 28°; C3 on C4 equatorial; N9 on C8 axial; B17 on C16 axial | 3.68
- 5: H20-O1-N2-C3 -179°; N2-C3-C4-C5 -19°; C7-C8-N9-C10 126°; N9-C10-C11-C12 5°; C8-C16-B17-O18 120°; hydrogen bond O18-H···N2 2.07 Å | 4.94

O/N=C/[C@H]1CCC[C@H](/N=C/C2CCCC2)[C@@H]1B(O)O:

- 1: H20-O1-N2-C3 -179°; N2-C3-C4-C5 6°; C7-C8-N9-C10 114°; N9-C10-C11-C12 123°; C8-C16-B17-O18 -153°; C3 on C4 axial; N9 on C8 equatorial; B17 on C16 axial; hydrogen bond O19-H···N9 1.87 Å | 0.00
- 2: H20-O1-N2-C3 179°; N2-C3-C4-C5 -132°; C7-C8-N9-C10 116°; N9-C10-C11-C12 1°; C8-C16-B17-O18 -153°; C3 on C4 axial; N9 on C8 equatorial; B17 on C16 axial; hydrogen bond O19-H···N9 1.84 Å | 0.21
- 3: H20-O1-N2-C3 179°; N2-C3-C4-C5 120°; C7-C8-N9-C10 114°; N9-C10-C11-C12 -124°; C8-C16-B17-O18 -152°; C3 on C4 axial; N9 on C8 equatorial; B17 on C16 axial; hydrogen bond O19-H···N9 1.87 Å | 1.23
- 4: H20-O1-N2-C3 -180°; N2-C3-C4-C5 7°; C7-C8-N9-C10 118°; N9-C10-C11-C12 -115°; C8-C16-B17-O18 30°; C3 on C4 axial; N9 on C8 equatorial; B17 on C16 axial; hydrogen bond O18-H···N9 1.87 Å | 5.21
- 5: H20-O1-N2-C3 -2°; N2-C3-C4-C5 117°; C7-C8-N9-C10 118°; N9-C10-C11-C12 0°; C8-C16-B17-O18 161°; C3 on C4 equatorial; N9 on C8 axial; B17 on C16 equatorial | 14.88

O/N=C/[C@H]1CCC[C@H](/N=C\C2CCCC2)[C@@H]1B(O)O:

- 1: H20-O1-N2-C3 178°; N2-C3-C4-C5 -131°; C7-C8-N9-C10 105°; N9-C10-C11-C12 88°; C8-C16-B17-O18 31°; C3 on C4 axial; N9 on C8 equatorial; B17 on C16 axial; hydrogen bond O18-H···N9 1.84 Å | 0.00
- 2: H20-O1-N2-C3 180°; N2-C3-C4-C5 122°; C7-C8-N9-C10 94°; N9-C10-C11-C12 105°; C8-C16-B17-O18 -148°; C3 on C4 axial; N9 on C8 equatorial; B17 on C16 axial; hydrogen bond O19-H···N9 1.85 Å | 1.98
- 3: H20-O1-N2-C3 1°; N2-C3-C4-C5 -107°; C7-C8-N9-C10 88°; N9-C10-C11-C12 91°; C8-C16-B17-O18 -43°; C3 on C4 equatorial; N9 on C8 axial; B17 on C16 equatorial; hydrogen bond O18-H···N9 1.97 Å; hydrogen bond O19-H···N2 2.28 Å | 10.41

C[C@H](c1cc[nH]c1)[C@]1(C[N+](=O)[O-])CC[C@H]2CCC[C@H]21:

- 1: C1-C2-C3-C4 132°; C1-C2-C8-C9 74°; C2-C8-C9-N10 -66°; C8-C9-N10-O11 116° | 0.00
- 2: C1-C2-C3-C4 -51°; C1-C2-C8-C9 175°; C2-C8-C9-N10 55°; C8-C9-N10-O11 27° | 0.76
- 3: C1-C2-C3-C4 133°; C1-C2-C8-C9 71°; C2-C8-C9-N10 -70°; C8-C9-N10-O11 -74° | 0.96
- 4: C1-C2-C3-C4 -49°; C1-C2-C8-C9 -58°; C2-C8-C9-N10 -52°; C8-C9-N10-O11 -68° | 1.22
- 5: C1-C2-C3-C4 -46°; C1-C2-C8-C9 -66°; C2-C8-C9-N10 -73°; C8-C9-N10-O11 -98° | 1.33

C[C@H](c1cc[nH]c1)[C@]1(C[N+](=O)[O-])CC[C@@H]2CCC[C@H]21:

- 1: C1-C2-C3-C4 -41°; C1-C2-C8-C9 -59°; C2-C8-C9-N10 -61°; C8-C9-N10-O11 -90° | 0.00
- 2: C1-C2-C3-C4 130°; C1-C2-C8-C9 66°; C2-C8-C9-N10 -62°; C8-C9-N10-O11 116° | 0.28
- 3: C1-C2-C3-C4 143°; C1-C2-C8-C9 -60°; C2-C8-C9-N10 -60°; C8-C9-N10-O11 -87° | 0.31
- 4: C1-C2-C3-C4 134°; C1-C2-C8-C9 56°; C2-C8-C9-N10 -179°; C8-C9-N10-O11 78° | 0.94
- 5: C1-C2-C3-C4 -53°; C1-C2-C8-C9 -178°; C2-C8-C9-N10 74°; C8-C9-N10-O11 116° | 1.02